Conformers of O[C@H]1CC[C@@H](O)[C@@H](O)C1, calculated (gas phase, atoms numbered as in the SMILES, hydrogens last, from a machine-learned potential, ±0.1 kcal/mol)

| conformer | shape | ΔE (kcal/mol) |
| --- | --- | --- |
| 1 | H10-O1-C2-C3 -88°; C4-C5-O6-H17 -45°; C5-C7-O8-H19 -46°; O1 on C2 axial; O6 on C5 equatorial; O8 on C7 axial; hydrogen bond O1-H···O8 1.96 Å; hydrogen bond O8-H···O6 2.20 Å | 0.00 |
| 2 | H10-O1-C2-C3 55°; C4-C5-O6-H17 82°; C5-C7-O8-H19 89°; O1 on C2 axial; O6 on C5 equatorial; O8 on C7 axial; hydrogen bond O6-H···O8 2.20 Å; hydrogen bond O8-H···O1 1.96 Å | 0.19 |
| 3 | H10-O1-C2-C3 -78°; C4-C5-O6-H17 73°; C5-C7-O8-H19 -162°; O1 on C2 axial; O6 on C5 equatorial; O8 on C7 axial; hydrogen bond O1-H···O8 2.03 Å | 1.64 |
| 4 | H10-O1-C2-C3 -58°; C4-C5-O6-H17 170°; C5-C7-O8-H19 169°; O1 on C2 equatorial; O6 on C5 axial; O8 on C7 equatorial; hydrogen bond O6-H···O8 2.24 Å | 2.26 |
| 5 | H10-O1-C2-C3 54°; C4-C5-O6-H17 168°; C5-C7-O8-H19 166°; O1 on C2 equatorial; O6 on C5 axial; O8 on C7 equatorial; hydrogen bond O6-H···O8 2.23 Å | 2.32 |